Enthalpies of homolysis, calculated (gas phase, 298.15 K, ±2 kJ/mol)

**CSc1cccc(NC(C)=O)c1**

| bond | radicals formed | enthalpy of homolysis (kJ/mol) |
| --- | --- | --- |
| C-H | CSc1[c]ccc(NC(C)=O)c1 + hydrogen atom, [H] | 477 |
| C-H | CSc1cc[c]c(NC(C)=O)c1 + hydrogen atom, [H] | 476 |
| C-H | CSc1c[c]cc(NC(C)=O)c1 + hydrogen atom, [H] | 472 |
| C-H | CSc1[c]c(NC(C)=O)ccc1 + hydrogen atom, [H] | 469 |
| C-N | CSc1c[c]ccc1 + CC([NH])=O | 461 |
| C-H | [CH2]C(=O)Nc1cccc(SC)c1 + hydrogen atom, [H] | 409 |
| N-H | CSc1cccc([N]C(C)=O)c1 + hydrogen atom, [H] | 402 |
| C-H | [CH2]Sc1cccc(NC(C)=O)c1 + hydrogen atom, [H] | 395 |
| C-C | CSc1cccc(N[C]=O)c1 + methyl radical, [CH3] | 368 |
| C-S | C[S] + CC(=O)Nc1c[c]ccc1 | 364 |
| C-N | CSc1cccc([NH])c1 + acetyl radical, C[C]=O | 348 |
| C-S | methyl radical, [CH3] + CC(=O)Nc1cccc([S])c1 | 284 |

**FC(F)n1ccnc1**

| bond | radicals formed | enthalpy of homolysis (kJ/mol) |
| --- | --- | --- |
| C-H | FC(F)n1[c]cnc1 + hydrogen atom, [H] | 504 |
| C-F | fluorine atom, [F] + F[CH]n1ccnc1 | 494 |
| C-H | FC(F)n1c[c]nc1 + hydrogen atom, [H] | 494 |
| C-H | FC(F)n1[c]ncc1 + hydrogen atom, [H] | 486 |
| C-H | F[C](F)n1ccnc1 + hydrogen atom, [H] | 424 |
| C-N | F[CH]F + C1=CN=C[N]1 | 358 |

**C=CCC(=O)c1cccc(C(N)=O)c1**

| bond | radicals formed | enthalpy of homolysis (kJ/mol) |
| --- | --- | --- |
| C-H | C=CCC(=O)c1c[c]cc(C(N)=O)c1 + hydrogen atom, [H] | 474 |
| C-H | C=CCC(=O)c1[c]ccc(C(N)=O)c1 + hydrogen atom, [H] | 468 |
| C-H | [CH]=CCC(=O)c1cccc(C(N)=O)c1 + hydrogen atom, [H] | 468 |
| C-H | C=CCC(=O)c1cc[c]c(C(N)=O)c1 + hydrogen atom, [H] | 465 |
| N-H | C=CCC(=O)c1cccc(C([NH])=O)c1 + hydrogen atom, [H] | 464 |
| C-H | C=CCC(=O)c1[c]c(C(N)=O)ccc1 + hydrogen atom, [H] | 462 |
| C-H | C=[C]CC(=O)c1cccc(C(N)=O)c1 + hydrogen atom, [H] | 452 |
| C-C | C=CCC(=O)c1c[c]ccc1 + N[C]=O | 422 |
| C-N | C=CCC(=O)c1cccc([C]=O)c1 + amino radical, [NH2] | 414 |
| C-C | C=CC[C]=O + NC(=O)c1c[c]ccc1 | 411 |
| C-C | vinyl radical, [CH]=C + [CH2]C(=O)c1cccc(C(N)=O)c1 | 395 |
| C-H | C=C[CH]C(=O)c1cccc(C(N)=O)c1 + hydrogen atom, [H] | 337 |
| C-C | allyl radical, [CH2]C=C + NC(=O)c1cccc([C]=O)c1 | 291 |

**C#Cc1cccc(C=CCOC)c1**

| bond | radicals formed | enthalpy of homolysis (kJ/mol) |
| --- | --- | --- |
| C-C | [C]#C + COCC=Cc1c[c]ccc1 | 584 |
| C-H | [C]#Cc1cccc(C=CCOC)c1 + hydrogen atom, [H] | 547 |
| C-C | C#Cc1c[c]ccc1 + [CH]=CCOC | 489 |
| C-H | C#Cc1[c]ccc(C=CCOC)c1 + hydrogen atom, [H] | 478 |
| C-H | C#Cc1[c]c(C=CCOC)ccc1 + hydrogen atom, [H] | 473 |
| C-H | C#Cc1c[c]cc(C=CCOC)c1 + hydrogen atom, [H] | 472 |
| C-H | C#Cc1cc[c]c(C=CCOC)c1 + hydrogen atom, [H] | 469 |
| C-H | C#Cc1cccc(C=[C]COC)c1 + hydrogen atom, [H] | 457 |
| C-H | C#Cc1cccc([C]=CCOC)c1 + hydrogen atom, [H] | 436 |
| C-C | [CH]=Cc1cccc(C#C)c1 + [CH2]OC | 407 |
| C-H | C#Cc1cccc(C=CCO[CH2])c1 + hydrogen atom, [H] | 403 |
| C-O | C#Cc1cccc(C=CC[O])c1 + methyl radical, [CH3] | 351 |
| C-H | C#Cc1cccc(C=C[CH]OC)c1 + hydrogen atom, [H] | 318 |
| C-O | C#Cc1cccc(C=C[CH2])c1 + methoxy radical, C[O] | 276 |

**O=C(C[SiH3])CC(O)O**

| bond | radicals formed | enthalpy of homolysis (kJ/mol) |
| --- | --- | --- |
| O-H | [O]C(O)CC(=O)C[SiH3] + hydrogen atom, [H] | 455 |
| C-O | O=C(C[SiH3])C[CH]O + hydroxyl radical, [OH] | 419 |
| C-H | O=C([CH]C(O)O)C[SiH3] + hydrogen atom, [H] | 406 |
| C-H | O=C([CH][SiH3])CC(O)O + hydrogen atom, [H] | 399 |
| C-H | O=C(C[SiH3])C[C](O)O + hydrogen atom, [H] | 398 |
| Si-H | O=C(C[SiH2])CC(O)O + hydrogen atom, [H] | 389 |
| C-C | [CH2]C(=O)C[SiH3] + O[CH]O | 370 |
| C-C | O=[C]C[SiH3] + [CH2]C(O)O | 366 |
| C-C | O=[C]CC(O)O + [CH2][SiH3] | 358 |
| C-Si | [CH2]C(=O)CC(O)O + [SiH3] | 346 |

**CC(=O)CS(C)=O**

| bond | radicals formed | enthalpy of homolysis (kJ/mol) |
| --- | --- | --- |
| C-H | [CH2]S(=O)CC(C)=O + hydrogen atom, [H] | 426 |
| C-H | [CH2]C(=O)CS(C)=O + hydrogen atom, [H] | 402 |
| C-H | CC(=O)[CH]S(C)=O + hydrogen atom, [H] | 396 |
| C-C | methyl radical, [CH3] + CS(=O)C[C]=O | 363 |
| C-C | acetyl radical, C[C]=O + [CH2]S(C)=O | 349 |
| C-S | CC(=O)C[S]=O + methyl radical, [CH3] | 233 |
| C-S | [CH2]C(C)=O + C[S]=O | 203 |